Relaxed molecules, calculated positions (bohr). Atoms in the order of the SMILES, hydrogens last

**C=CC/C=C(\O)Cc1cccs1**

Double bonds: C1=C2, C4=C5
Aromatic bonds: C8:C9, C8:S12, C9:C10, C10:C11, C11:S12

Angles: C1–C2–C3 124°, C2–C3–C4 113°, C3–C4–C5 124°, C4–C5–O6 124°, C4–C5–C7 126°, O6–C5–C7 110°, C5–C7–C8 115°, C7–C8–C9 128°, C7–C8–S12 122°, C9–C8–S12 111°, C8–C9–C10 113°, C9–C10–C11 112°, C10–C11–S12 111°, C8–S12–C11 92°

{"atoms": ["C", "C", "C", "C", "C", "O", "C", "C", "C", "C", "C", "S", "H", "H", "H", "H", "H", "H", "H", "H", "H", "H", "H", "H"],
 "positions": [[6.917, -3.359, 1.591], [5.65, -1.565, 0.354], [3.563, -2.067, -1.505], [1.102, -0.821, -0.783], [-0.081, -1.234, 1.409], [0.808, -2.785, 3.27], [-2.568, -0.115, 2.201], [-3.862, 1.448, 0.243], [-3.82, 4.018, -0.016], [-5.229, 4.893, -2.132], [-6.321, 2.96, -3.446], [-5.637, 0.091, -2.119], [8.391, -2.897, 2.925], [6.524, -5.342, 1.271], [6.082, 0.406, 0.716], [4.137, -1.369, -3.356], [3.316, -4.112, -1.692], [0.214, 0.454, -2.105], [2.568, -3.141, 2.96], [-2.243, 1.045, 3.876], [-3.778, -1.673, 2.816], [-2.81, 5.237, 1.273], [-5.43, 6.855, -2.644], [-7.493, 3.071, -5.105]]}

**OB(O)c1cc(-c2ccco2)no1**

Aromatic bonds: C4:C5, C4:O13, C5:C6, C6:N12, C7:C8, C7:O11, C8:C9, C9:C10, C10:O11, N12:O13

Angles: O1–B2–O3 126°, O1–B2–C4 116°, O3–B2–C4 118°, B2–C4–C5 132°, B2–C4–O13 119°, C5–C4–O13 109°, C4–C5–C6 104°, C5–C6–C7 128°, C5–C6–N12 111°, C7–C6–N12 121°, C6–C7–C8 134°, C6–C7–O11 116°, C8–C7–O11 110°, C7–C8–C9 106°, C8–C9–C10 106°, C9–C10–O11 111°, C7–O11–C10 107°, C6–N12–O13 106°, C4–O13–N12 110°

{"atoms": ["O", "B", "O", "C", "C", "C", "C", "C", "C", "C", "O", "N", "O", "H", "H", "H", "H", "H", "H"],
 "positions": [[1.103, -1.084, 7.27], [2.079, 0.922, 5.987], [3.534, 2.787, 6.976], [1.43, 1.042, 3.116], [0.077, -0.525, 1.594], [0.194, 0.645, -0.817], [-0.925, -0.207, -3.162], [-0.989, 0.751, -5.544], [-2.408, -1.009, -7.019], [-3.092, -2.892, -5.422], [-2.206, -2.439, -3.056], [1.517, 2.748, -0.74], [2.301, 3.008, 1.732], [1.508, -1.156, 9.032], [3.886, 2.652, 8.745], [-0.867, -2.249, 2.103], [-0.129, 2.491, -6.144], [-2.857, -0.888, -8.996], [-4.155, -4.603, -5.656]]}

**C=C[C@H](S/C=C/c1ccncc1)[S@@](C)=O**

Double bonds: C1=C2, C5=C6, S13=O15
Aromatic bonds: C7:C8, C7:C12, C8:C9, C9:N10, N10:C11, C11:C12

Angles: C1–C2–C3 123°, C2–C3–S4 110°, C2–C3–S13 109°, S4–C3–S13 114°, C3–S4–C5 101°, S4–C5–C6 121°, C5–C6–C7 124°, C6–C7–C8 120°, C6–C7–C12 124°, C8–C7–C12 117°, C7–C8–C9 120°, C8–C9–N10 124°, C9–N10–C11 116°, N10–C11–C12 124°, C7–C12–C11 119°, C3–S13–C14 98°, C3–S13–O15 107°, C14–S13–O15 106°

{"atoms": ["C", "C", "C", "S", "C", "C", "C", "C", "C", "N", "C", "C", "S", "C", "O", "H", "H", "H", "H", "H", "H", "H", "H", "H", "H", "H", "H", "H"],
 "positions": [[7.451, -4.359, 2.549], [5.06, -3.906, 3.197], [3.137, -2.923, 1.382], [0.938, -0.887, 3.002], [-0.435, 0.73, 0.467], [-1.349, 3.074, 0.754], [-2.689, 4.482, -1.213], [-3.289, 7.018, -0.821], [-4.52, 8.367, -2.707], [-5.186, 7.382, -4.93], [-4.621, 4.942, -5.291], [-3.409, 3.432, -3.528], [1.646, -5.614, -0.293], [0.245, -7.138, 2.387], [-0.484, -4.586, -1.795], [8.784, -5.124, 3.893], [8.131, -3.965, 0.662], [4.411, -4.313, 5.096], [4.034, -1.874, -0.147], [-0.617, -0.344, -1.26], [-1.087, 4.041, 2.543], [-2.793, 7.938, 0.937], [-4.992, 10.337, -2.418], [-5.179, 4.155, -7.094], [-3.057, 1.467, -3.959], [-0.853, -8.692, 1.616], [1.714, -7.859, 3.633], [-0.983, -5.791, 3.341]]}

**CN(C)/C=C/C=C/c1ccc(C#N)cc1**

Double bonds: C4=C5, C6=C7
Triple bond: C12#N13
Aromatic bonds: C8:C9, C8:C15, C9:C10, C10:C11, C11:C14, C14:C15

Angles: C1–N2–C3 115°, C1–N2–C4 116°, C3–N2–C4 117°, N2–C4–C5 127°, C4–C5–C6 121°, C5–C6–C7 124°, C6–C7–C8 126°, C7–C8–C9 119°, C7–C8–C15 123°, C9–C8–C15 118°, C8–C9–C10 122°, C9–C10–C11 120°, C10–C11–C12 120°, C10–C11–C14 120°, C12–C11–C14 120°, C11–C12–N13 180°, C11–C14–C15 120°, C8–C15–C14 121°

{"atoms": ["C", "N", "C", "C", "C", "C", "C", "C", "C", "C", "C", "C", "N", "C", "C", "H", "H", "H", "H", "H", "H", "H", "H", "H", "H", "H", "H", "H", "H"],
 "positions": [[0.789, -0.693, -9.495], [-0.714, 0.465, -7.522], [-3.416, 0.263, -7.86], [0.205, 0.272, -5.105], [-1.153, 0.221, -2.939], [0.065, 0.193, -0.506], [-1.18, 0.158, 1.716], [-0.046, 0.112, 4.229], [-1.635, 0.005, 6.341], [-0.677, -0.042, 8.778], [1.932, 0.018, 9.155], [2.946, -0.025, 11.665], [3.768, -0.06, 13.694], [3.553, 0.13, 7.07], [2.571, 0.176, 4.648], [2.778, -0.299, -9.154], [0.53, -2.745, -9.572], [0.269, 0.103, -11.317], [-4.132, -1.603, -7.31], [-4.373, 1.691, -6.73], [-3.867, 0.59, -9.839], [2.249, 0.222, -4.997], [-3.196, 0.218, -2.981], [2.116, 0.201, -0.517], [-3.23, 0.15, 1.672], [-3.659, -0.045, 6.057], [-1.93, -0.125, 10.386], [5.57, 0.179, 7.368], [3.862, 0.267, 3.068]]}